Calculated positions (nm), relaxed molecules. Atoms in the order of the SMILES, hydrogens last

**O=C(O)/C=C/CCO**

Positions:
O1 -0.2294 -0.1380 0.1353
C2 -0.1174 -0.1191 0.1755
O3 -0.0677 -0.1814 0.2845
C4 -0.0177 -0.0281 0.1154
C5 -0.0492 0.0444 0.0079
C6 0.0454 0.1354 -0.0630
C7 0.0878 0.0756 -0.1971
O8 0.1626 -0.0433 -0.1812
H9 -0.1384 -0.2383 0.3174
H10 0.0795 -0.0223 0.1624
H11 -0.1490 0.0326 -0.0332
H12 0.1343 0.1527 -0.0025
H13 -0.0027 0.2316 -0.0817
H14 -0.0004 0.0583 -0.2597
H15 0.1530 0.1452 -0.2493
H16 0.1094 -0.1054 -0.1308

Bonds of each atom but hydrogen, with their lengths:
O1: C2 0.1205
C2: O1 0.1205, O3 0.1350, C4 0.1478
O3: C2 0.1350, H9 0.0965
C4: C2 0.1478, C5 0.1334, H10 0.1081
C5: C4 0.1334, C6 0.1492, H11 0.1086
C6: C5 0.1492, C7 0.1528, H12 0.1089, H13 0.1092
C7: C6 0.1528, O8 0.1414, H14 0.1095, H15 0.1087
O8: C7 0.1414, H16 0.0961

Angles: O1–C2–O3 123°, O1–C2–C4 126°, O3–C2–C4 111°, C2–C4–C5 120°, C4–C5–C6 124°, C5–C6–C7 111°, C6–C7–O8 112°

C4=C5 E: C2 and C6 on opposite sides

**FC(F)(F)c1ccc([C@H]2C[C@@H]2[C@H]2CO2)cc1**

Positions:
F1 0.2657 -0.2218 -0.3814
C2 0.2462 -0.0908 -0.3599
F3 0.3667 -0.0330 -0.3620
F4 0.1777 -0.0444 -0.4652
C5 0.1739 -0.0661 -0.2310
C6 0.0349 -0.0738 -0.2278
C7 -0.0318 -0.0550 -0.1078
C8 0.0381 -0.0288 0.0103
C9 -0.0371 -0.0105 0.1373
C10 0.0134 0.0785 0.2473
C11 -0.1055 0.1205 0.1652
C12 -0.2407 0.1213 0.2277
C13 -0.3475 0.0327 0.1821
O14 -0.2755 0.0049 0.3027
C15 0.1771 -0.0221 0.0053
C16 0.2452 -0.0405 -0.1146
H17 -0.0202 -0.0933 -0.3186
H18 -0.1399 -0.0599 -0.1054
H19 -0.0921 -0.0974 0.1715
H20 0.1059 0.1320 0.2316
H21 -0.0056 0.0463 0.3486
H22 -0.0884 0.1995 0.0932
H23 -0.2694 0.2142 0.2760
H24 -0.3269 -0.0358 0.1006
H25 -0.4510 0.0606 0.1964
H26 0.2329 -0.0031 0.0959
H27 0.3530 -0.0346 -0.1176

Bonds of each atom but hydrogen, with their lengths:
F1: C2 0.1342
C2: F1 0.1342, F3 0.1337, F4 0.1339, C5 0.1498
F3: C2 0.1337
F4: C2 0.1339
C5: C2 0.1498, C6 0.1392, C16 0.1389
C6: C5 0.1392, C7 0.1386, H17 0.1080
C7: C6 0.1386, C8 0.1397, H18 0.1082
C8: C7 0.1397, C9 0.1487, C15 0.1393
C9: C8 0.1487, C10 0.1502, C11 0.1504, H19 0.1084
C10: C9 0.1502, C11 0.1505, H20 0.1080, H21 0.1080
C11: C9 0.1504, C10 0.1505, C12 0.1489, H22 0.1082
C12: C11 0.1489, C13 0.1461, O14 0.1428, H23 0.1086
C13: C12 0.1461, O14 0.1432, H24 0.1084, H25 0.1081
O14: C12 0.1428, C13 0.1432
C15: C8 0.1393, C16 0.1391, H26 0.1081
C16: C5 0.1389, C15 0.1391, H27 0.1080

Angles: F1–C2–F3 107°, F1–C2–F4 107°, F1–C2–C5 112°, F3–C2–F4 107°, F3–C2–C5 112°, F4–C2–C5 112°, C2–C5–C6 119°, C2–C5–C16 120°, C6–C5–C16 120°, C5–C6–C7 120°, C6–C7–C8 121°, C7–C8–C9 119°, C7–C8–C15 119°, C9–C8–C15 122°, C8–C9–C10 122°, C8–C9–C11 120°, C10–C9–C11 60°, C9–C10–C11 60°, C9–C11–C10 60°, C9–C11–C12 120°, C10–C11–C12 119°, C11–C12–C13 122°, C11–C12–O14 116°, C13–C12–O14 59°, C12–C13–O14 59°, C12–O14–C13 61°, C8–C15–C16 121°, C5–C16–C15 120°

**N#Cc1ccc([C@H]2CCC2=O)cc1**

Positions:
N1 0.4019 0.1832 0.3233
C2 0.3124 0.1437 0.2612
C3 0.2016 0.0951 0.1841
C4 0.1690 -0.0406 0.1864
C5 0.0617 -0.0869 0.1118
C6 -0.0140 0.0011 0.0341
C7 -0.1300 -0.0500 -0.0456
C8 -0.1729 0.0188 -0.1781
C9 -0.1868 -0.1194 -0.2468
C10 -0.1129 -0.1792 -0.1276
O11 -0.0553 -0.2822 -0.1081
C12 0.0197 0.1364 0.0322
C13 0.1267 0.1838 0.1068
H14 0.2278 -0.1088 0.2460
H15 0.0369 -0.1922 0.1122
H16 -0.2171 -0.0641 0.0192
H17 -0.0912 0.0767 -0.2209
H18 -0.2624 0.0799 -0.1735
H19 -0.1398 -0.1337 -0.3438
H20 -0.2896 -0.1555 -0.2508
H21 -0.0380 0.2054 -0.0277
H22 0.1525 0.2887 0.1055

Bonds of each atom but hydrogen, with their lengths:
N1: C2 0.1159
C2: N1 0.1159, C3 0.1435
C3: C2 0.1435, C4 0.1396, C13 0.1395
C4: C3 0.1396, C5 0.1386, H14 0.1080
C5: C4 0.1386, C6 0.1397, H15 0.1082
C6: C5 0.1397, C7 0.1497, C12 0.1394
C7: C6 0.1497, C8 0.1553, C10 0.1540, H16 0.1095
C8: C7 0.1553, C9 0.1550, H17 0.1089, H18 0.1085
C9: C8 0.1550, C10 0.1525, H19 0.1087, H20 0.1090
C10: C7 0.1540, C9 0.1525, O11 0.1196
O11: C10 0.1196
C12: C6 0.1394, C13 0.1388, H21 0.1081
C13: C3 0.1395, C12 0.1388, H22 0.1080

Angles: N1–C2–C3 180°, C2–C3–C4 120°, C2–C3–C13 120°, C4–C3–C13 120°, C3–C4–C5 120°, C4–C5–C6 121°, C5–C6–C7 120°, C5–C6–C12 119°, C7–C6–C12 121°, C6–C7–C8 121°, C6–C7–C10 119°, C8–C7–C10 87°, C7–C8–C9 90°, C8–C9–C10 88°, C7–C10–C9 92°, C7–C10–O11 134°, C9–C10–O11 134°, C6–C12–C13 121°, C3–C13–C12 120°

**N#C/C=C/C=N\c1cccs1**

Positions:
N1 0.2742 -0.3142 0.2080
C2 0.1845 -0.2968 0.1368
C3 0.0735 -0.2772 0.0493
C4 0.0399 -0.1560 0.0021
C5 -0.0717 -0.1412 -0.0904
N6 -0.1229 -0.0324 -0.1352
C7 -0.0830 0.0912 -0.0860
C8 -0.0620 0.1345 0.0429
C9 -0.0329 0.2732 0.0493
C10 -0.0325 0.3325 -0.0738
S11 -0.0712 0.2217 -0.1983
H12 0.0165 -0.3653 0.0230
H13 0.0973 -0.0685 0.0296
H14 -0.1138 -0.2335 -0.1295
H15 -0.0719 0.0702 0.1290
H16 -0.0130 0.3264 0.1410
H17 -0.0109 0.4352 -0.0978

Bonds of each atom but hydrogen, with their lengths:
N1: C2 0.1158
C2: N1 0.1158, C3 0.1427
C3: C2 0.1427, C4 0.1343, H12 0.1082
C4: C3 0.1343, C5 0.1457, H13 0.1082
C5: C4 0.1457, N6 0.1283, H14 0.1087
N6: C5 0.1283, C7 0.1389
C7: N6 0.1389, C8 0.1376, S11 0.1726
C8: C7 0.1376, C9 0.1419, H15 0.1079
C9: C8 0.1419, C10 0.1366, H16 0.1079
C10: C9 0.1366, S11 0.1711, H17 0.1077
S11: C7 0.1726, C10 0.1711

Angles: N1–C2–C3 179°, C2–C3–C4 122°, C3–C4–C5 120°, C4–C5–N6 128°, C5–N6–C7 121°, N6–C7–C8 131°, N6–C7–S11 118°, C8–C7–S11 111°, C7–C8–C9 112°, C8–C9–C10 113°, C9–C10–S11 112°, C7–S11–C10 92°

C3=C4 E: C2 and C5 on opposite sides
C5=N6 Z: C4 and C7 on the same side